Computed electron affinities of radicals (gas phase, 298.15 K, machine-learned potential, ±0.6 kcal/mol)

{"radical": "CSCC([NH])(O)c1ccc(C#N)cc1", "anion": "CSCC([NH-])(O)c1ccc(C#N)cc1", "electron_affinity_kcal_per_mol": 52.8}
{"radical": "CSCC(N)([O])c1ccc(C#N)cc1", "anion": "CSCC(N)([O-])c1ccc(C#N)cc1", "electron_affinity_kcal_per_mol": 70.8}
{"radical": "[C]#CCCC(=N)C#CC", "anion": "[C-]#CCCC(=N)C#CC", "electron_affinity_kcal_per_mol": 71.4}